Vibrations of O/N=C/Cc1ccnc(NO)c1, C7H9N3O2 (calculated, isolated molecules, harmonic)

Vibrational wavenumbers, cm⁻¹: 19, 56, 108, 130, 166, 214, 240, 299, 331, 352, 367, 400, 451, 482, 529, 582, 608, 672, 740, 772, 845, 850, 882, 889, 960, 977, 989, 1006, 1020, 1057, 1103, 1135, 1188, 1217, 1278, 1289, 1306, 1327, 1332, 1400, 1440, 1450, 1476, 1481, 1526, 1620, 1660, 1703, 3053, 3105, 3126, 3178, 3202, 3217, 3532, 3825, 3845
Zero-point energy: 102.9 kcal/mol
Entropy at 298.15 K (vibrations below 60 cm^-1 counted as 60): 440.7 J/(mol K)
Rotational constants (GHz): 2.145, 0.420, 0.372